Calculated deprotonation enthalpies (isolated molecules, 298.15 K, ±2 kJ/mol):

CCC(=O)CC(C)(C)C

| ion formed | atom | deprotonation enthalpy (kJ/mol) |
| --- | --- | --- |
| CCC(=O)[CH-]C(C)(C)C | C | 1521 |
| C[CH-]C(=O)CC(C)(C)C | C | 1527 |

C#CC(C)(C)CN

| ion formed | atom | deprotonation enthalpy (kJ/mol) |
| --- | --- | --- |
| [C-]#CC(C)(C)CN | C | 1569 |
| C#CC(C)(C)C[NH-] | N | 1629 |

C=CC(C=O)C(C)(C)C

| ion formed | atom | deprotonation enthalpy (kJ/mol) |
| --- | --- | --- |
| C=C[C-](C=O)C(C)(C)C | C | 1473 |

O=C(C=CO)CCCl

| ion formed | atom | deprotonation enthalpy (kJ/mol) |
| --- | --- | --- |
| O=C(C=C[O-])CCCl | O | 1404 |

COC(=O)CC(O)CN

| ion formed | atom | deprotonation enthalpy (kJ/mol) |
| --- | --- | --- |
| COC(=O)[CH-]C(O)CN | C | 1513 |
| COC(=O)CC([O-])CN | O | 1532 |

CSC1CC1=O

| ion formed | atom | deprotonation enthalpy (kJ/mol) |
| --- | --- | --- |
| CSC1[CH-]C1=O | C | 1491 |
| CS[C-]1CC1=O | C | 1495 |

COOCC(=O)CCN

| ion formed | atom | deprotonation enthalpy (kJ/mol) |
| --- | --- | --- |
| COOCC(=O)[CH-]CN | C | 1499 |
| COOCC(=O)CC[NH-] | N | 1603 |

O=CC1CC(F)C(=O)O1

| ion formed | atom | deprotonation enthalpy (kJ/mol) |
| --- | --- | --- |
| O=C[C-]1CC(F)C(=O)O1 | C | 1454 |
| O=CC1C[C-](F)C(=O)O1 | C | 1490 |

CP(C)CS(C)=O

| ion formed | atom | deprotonation enthalpy (kJ/mol) |
| --- | --- | --- |
| CP(C)[CH-]S(C)=O | C | 1511 |
| [CH2-]S(=O)CP(C)C | C | 1557 |